Computed bond dissociation enthalpies of C#CC(C)(C)CSC (gas phase, 298.15 K, ±1.9 kJ/mol)

bond	radicals formed	bond dissociation enthalpy (kJ/mol)
C-H	[C]#CC(C)(C)CSC + [H] (hydrogen atom)	556
C-C	[C]#C + CSC[C](C)C	502
C-H	C#CC([CH2])(C)CSC + [H] (hydrogen atom)	433
C-H	C#CC(C)(C)[CH]SC + [H] (hydrogen atom)	392
C-H	C#CC(C)(C)CS[CH2] + [H] (hydrogen atom)	391
C-C	C#C[C](C)CSC + [CH3] (methyl radical)	313
C-S	C#CC([CH2])(C)C + C[S]	308
C-S	C#CC(C)(C)C[S] + [CH3] (methyl radical)	303
C-C	C#C[C](C)C + [CH2]SC	285